Relaxed molecules: calculated positions (Å); atoms in no particular order

Positions:
H1 0.891 -1.695 0.789
C2 0.550 -1.637 1.822
C3 0.127 0.890 -0.797
C4 -1.410 -0.029 1.335
H5 0.710 2.448 -2.153
H6 2.010 1.363 -1.710
H7 -0.871 -0.662 -1.838
H8 -0.173 -2.440 1.964
C9 -0.099 -0.305 2.063
H10 1.391 -1.756 2.498
C11 0.741 0.647 -3.188
C12 0.947 1.401 -1.953
H13 0.276 1.412 0.137
N14 0.564 0.033 -4.151
O15 0.342 0.522 2.828
H16 -2.217 -0.451 1.934
O17 -1.500 -0.660 0.072
C18 -0.724 -0.133 -0.907
H19 -1.557 1.048 1.257

SMILES: CC(=O)CO/C=C/CC#N

---

Positions:
H1 -1.226 -1.475 -0.688
C2 0.230 -0.176 0.242
Si3 1.116 -1.452 1.300
C4 0.091 2.006 -0.404
N5 -0.934 1.824 -1.240
H6 0.982 -1.087 2.720
C7 -1.392 0.576 -1.328
N8 0.698 1.085 0.340
H9 -2.224 0.413 -2.001
H10 0.470 3.016 -0.323
H11 2.539 -1.493 0.923
C12 -0.839 -0.470 -0.600
H13 0.492 -2.768 1.058

SMILES: [SiH3]c1ccncn1

---

Positions:
C1 -0.996 -1.472 -0.399
H2 -1.356 -1.243 -1.405
C3 0.757 0.354 -0.491
H4 -1.937 1.104 -0.613
F5 -3.144 -0.931 0.441
H6 -1.177 -2.530 -0.214
H7 -2.155 1.399 1.110
C8 0.493 -1.144 -0.291
Si9 2.581 0.758 -0.344
C10 -1.787 -0.643 0.587
H11 0.254 0.968 1.516
H12 2.811 2.201 -0.568
H13 0.856 -1.444 0.698
H14 -1.520 -0.922 1.611
C15 -0.084 1.175 0.495
H16 0.445 0.623 -1.508
H17 1.050 -1.733 -1.020
H18 3.363 -0.012 -1.332
H19 3.055 0.408 1.013
H20 0.063 2.244 0.330
C21 -1.571 0.838 0.381

SMILES: F[C@@H]1CC[C@@H]([SiH3])CC1